## Acidities of FC1CCCC1S (calculated, gas phase, 298.15 K, machine-learned potential, ±1.8 kJ/mol)

ion formed,atom,deprotonation enthalpy (kJ/mol)
FC1CCCC1[S-],S,1446